Bond dissociation enthalpy by substituent, calculated (isolated molecules, 298.15 K, ±0.5 kcal/mol)

| substituent | molecule | product | bond dissociation enthalpy (kcal/mol) |
| --- | --- | --- | --- |
| bromo | Cc1ccc(CC(=O)SCBr)cc1 | Cc1ccc([CH]C(=O)SCBr)cc1 + [H] | 82.5 |
| acetyl | CC(=O)CSC(=O)Cc1ccc(C)cc1 | CC(=O)CSC(=O)[CH]c1ccc(C)cc1 + [H] | 82.5 |
| ethynyl | C#CCSC(=O)Cc1ccc(C)cc1 | C#CCSC(=O)[CH]c1ccc(C)cc1 + [H] | 82.9 |
| aminomethyl | Cc1ccc(CC(=O)SCCN)cc1 | Cc1ccc([CH]C(=O)SCCN)cc1 + [H] | 82.9 |
| H | CSC(=O)Cc1ccc(C)cc1 | CSC(=O)[CH]c1ccc(C)cc1 + [H] | 83.0 |
| methoxycarbonyl | COC(=O)CSC(=O)Cc1ccc(C)cc1 | COC(=O)CSC(=O)[CH]c1ccc(C)cc1 + [H] | 83.1 |